## Calculated molecules in contact (isolated molecules, best geometry found, against the relaxed molecules far apart, from a machine-learned potential, ±0.1 kcal/mol)

| pair | interaction energy (kcal/mol) | closest contact |
| --- | --- | --- |
| COCCC=S with chloroform, ClC(Cl)Cl | -6.0 | O···H 2.32 Å |